Calculated electron affinities of radicals (isolated molecules, 298.15 K, ±2 kJ/mol)

radical: anion; electron affinity (kJ/mol)
CC(CCO)O[O]: CC(CCO)O[O-]; 198.5
[CH2]S(=O)(=O)C1CC1C=CC(=O)O: [CH2-]S(=O)(=O)C1CC1C=CC(=O)O; 251.4
CS(=O)(=O)[C]1CC1C=CC(=O)O: CS(=O)(=O)[C-]1CC1C=CC(=O)O; 257.7
CS(=O)(=O)C1CC1C=CC([O])=O: CS(=O)(=O)C1CC1C=CC(=O)[O-]; 389.2